Relaxed molecules, calculated positions (Å). Atoms in the order of the SMILES, hydrogens last

**CC(=O)O[C@H](CO)C[S@@](C)=O**

atom x y z
C1 2.869 -1.199 -0.423
C2 1.657 -1.323 0.450
O3 1.436 -2.219 1.222
O4 0.825 -0.275 0.263
C5 -0.408 -0.314 1.000
C6 -1.413 -1.244 0.327
O7 -1.631 -0.972 -1.033
C8 -0.844 1.128 1.218
S9 -1.529 2.143 -0.116
C10 -0.245 1.972 -1.355
O11 -2.740 1.450 -0.651
H12 2.563 -1.154 -1.466
H13 3.518 -2.052 -0.259
H14 3.397 -0.276 -0.190
H15 -0.199 -0.732 1.987
H16 -2.343 -1.204 0.905
H17 -1.019 -2.256 0.397
H18 -2.209 -0.189 -1.077
H19 -0.010 1.709 1.619
H20 -1.646 1.145 1.959
H21 0.698 2.315 -0.935
H22 -0.547 2.613 -2.178
H23 -0.181 0.934 -1.665

**NC(=O)C/C(O)=C\c1cccs1**

atom x y z
N1 -0.521 1.260 2.893
C2 -1.099 1.679 1.749
O3 -2.138 2.326 1.742
C4 -0.370 1.331 0.467
C5 -1.306 0.744 -0.555
O6 -2.462 1.418 -0.757
C7 -1.056 -0.363 -1.272
C8 0.185 -1.130 -1.226
C9 1.488 -0.707 -1.303
C10 2.431 -1.768 -1.232
C11 1.834 -2.989 -1.111
S12 0.129 -2.850 -1.073
H13 -0.987 1.453 3.761
H14 0.283 0.664 2.885
H15 0.455 0.648 0.646
H16 0.040 2.269 0.085
H17 -2.620 1.974 0.026
H18 -1.842 -0.701 -1.936
H19 1.754 0.330 -1.448
H20 3.501 -1.633 -1.287
H21 2.302 -3.957 -1.053